## Conformers (calculated, isolated molecules, atoms numbered as in the SMILES, hydrogens last, machine-learned potential, ±0.004 eV)

### CN(C)COC(=O)CCF

conformer: shape | energy above the lowest (eV)
- 1: C1-N2-C4-O5 68°; N2-C4-O5-C6 -98°; C4-O5-C6-O7 -4°; O5-C6-C8-C9 -134°; C6-C8-C9-F10 66° | 0.000
- 2: C1-N2-C4-O5 64°; N2-C4-O5-C6 176°; C4-O5-C6-O7 0°; O5-C6-C8-C9 141°; C6-C8-C9-F10 -69° | 0.030
- 3: C1-N2-C4-O5 66°; N2-C4-O5-C6 179°; C4-O5-C6-O7 0°; O5-C6-C8-C9 177°; C6-C8-C9-F10 -180° | 0.032
- 4: C1-N2-C4-O5 65°; N2-C4-O5-C6 -180°; C4-O5-C6-O7 0°; O5-C6-C8-C9 -79°; C6-C8-C9-F10 179° | 0.079

### CC(=O)ONc1[nH]nc(OCCC2CCCCC2)c1N

- 1: C1-C2-O4-N5 -177°; C2-O4-N5-C6 86°; O4-N5-C6-N7 86°; N8-C9-O10-C11 4°; C9-O10-C11-C12 102°; C12 on C13 equatorial; hydrogen bond N20-H···O3 2.14 Å | 0.000
- 2: C1-C2-O4-N5 -178°; C2-O4-N5-C6 88°; O4-N5-C6-N7 87°; N8-C9-O10-C11 4°; C9-O10-C11-C12 179°; C12 on C13 equatorial; hydrogen bond N20-H···O3 2.13 Å | 0.019
- 3: C1-C2-O4-N5 -171°; C2-O4-N5-C6 -87°; O4-N5-C6-N7 80°; N8-C9-O10-C11 8°; C9-O10-C11-C12 74°; C12 on C13 equatorial; hydrogen bond N7-H···O3 2.19 Å | 0.069
- 4: C1-C2-O4-N5 -174°; C2-O4-N5-C6 -86°; O4-N5-C6-N7 83°; N8-C9-O10-C11 3°; C9-O10-C11-C12 173°; C12 on C13 equatorial; hydrogen bond N7-H···O3 2.21 Å | 0.093
- 5: C1-C2-O4-N5 -180°; C2-O4-N5-C6 99°; O4-N5-C6-N7 84°; N8-C9-O10-C11 0°; C9-O10-C11-C12 82°; C12 on C13 equatorial; hydrogen bond N20-H···O3 2.28 Å | 0.206